Computed bond dissociation enthalpies of Cc1ccc(C2CC3CCCC2C3)cc1 (gas phase, 298.15 K, ±3 kJ/mol)

{"bond": "C-H", "radicals_formed": "Cc1ccc([C]2CC3CCCC2C3)cc1 + hydrogen atom, [H]", "bond_dissociation_enthalpy_kj_per_mol": 346}
{"bond": "C-H", "radicals_formed": "[CH2]c1ccc(C2CC3CCCC2C3)cc1 + hydrogen atom, [H]", "bond_dissociation_enthalpy_kj_per_mol": 373}
{"bond": "C-H", "radicals_formed": "Cc1ccc(C2[CH]C3CCCC2C3)cc1 + hydrogen atom, [H]", "bond_dissociation_enthalpy_kj_per_mol": 406}
{"bond": "C-H", "radicals_formed": "Cc1ccc(C2CC3C[CH]CC2C3)cc1 + hydrogen atom, [H]", "bond_dissociation_enthalpy_kj_per_mol": 407}
{"bond": "C-H", "radicals_formed": "Cc1ccc(C2CC3CC[CH]C2C3)cc1 + hydrogen atom, [H]", "bond_dissociation_enthalpy_kj_per_mol": 413}
{"bond": "C-H", "radicals_formed": "Cc1ccc(C2CC3[CH]CCC2C3)cc1 + hydrogen atom, [H]", "bond_dissociation_enthalpy_kj_per_mol": 414}
{"bond": "C-C", "radicals_formed": "Cc1cc[c]cc1 + [CH]1CC2CCCC1C2", "bond_dissociation_enthalpy_kj_per_mol": 418}
{"bond": "C-H", "radicals_formed": "Cc1ccc(C2CC3[CH]C2CCC3)cc1 + hydrogen atom, [H]", "bond_dissociation_enthalpy_kj_per_mol": 420}
{"bond": "C-H", "radicals_formed": "Cc1ccc(C2CC3CCC[C]2C3)cc1 + hydrogen atom, [H]", "bond_dissociation_enthalpy_kj_per_mol": 428}
{"bond": "C-H", "radicals_formed": "Cc1ccc(C2C[C]3CCCC2C3)cc1 + hydrogen atom, [H]", "bond_dissociation_enthalpy_kj_per_mol": 429}
{"bond": "C-C", "radicals_formed": "methyl radical, [CH3] + [c]1ccc(C2CC3CCCC2C3)cc1", "bond_dissociation_enthalpy_kj_per_mol": 432}
{"bond": "C-H", "radicals_formed": "Cc1c[c]c(C2CC3CCCC2C3)cc1 + hydrogen atom, [H]", "bond_dissociation_enthalpy_kj_per_mol": 465}
{"bond": "C-H", "radicals_formed": "Cc1[c]cc(C2CC3CCCC2C3)cc1 + hydrogen atom, [H]", "bond_dissociation_enthalpy_kj_per_mol": 469}